Electron affinities of radicals, computed (gas phase, 298.15 K, machine-learned potential, ±1.9 kJ/mol):

| radical | anion | electron affinity (kJ/mol) |
| --- | --- | --- |
| N#C[C]1CNCSC1 | N#C[C-]1CNCSC1 | 178 |